Computed bond strengths (gas phase, 298.15 K, ±0.6 kcal/mol):

COC(O)(CC(F)(F)F)c1ccc(N)cc1:

| bond | radicals formed | bond dissociation enthalpy (kcal/mol) |
| --- | --- | --- |
| C-O | methoxy radical, C[O] + Nc1ccc([C](O)CC(F)(F)F)cc1 | 78.4 |
| C-C | CO[C](O)c1ccc(N)cc1 + [CH2]C(F)(F)F | 81.6 |
| C-O | methyl radical, [CH3] + Nc1ccc(C([O])(O)CC(F)(F)F)cc1 | 85.1 |
| C-O | CO[C](CC(F)(F)F)c1ccc(N)cc1 + hydroxyl radical, [OH] | 90.1 |
| N-H | COC(O)(CC(F)(F)F)c1ccc([NH])cc1 + hydrogen atom, [H] | 91.5 |
| C-H | [CH2]OC(O)(CC(F)(F)F)c1ccc(N)cc1 + hydrogen atom, [H] | 97.7 |
| C-C | [CH2]C(O)(OC)c1ccc(N)cc1 + F[C](F)F | 100.3 |
| C-C | CO[C](O)CC(F)(F)F + Nc1cc[c]cc1 | 101.7 |
| C-H | COC(O)([CH]C(F)(F)F)c1ccc(N)cc1 + hydrogen atom, [H] | 103.6 |
| C-N | COC(O)(CC(F)(F)F)c1cc[c]cc1 + amino radical, [NH2] | 104.7 |
| O-H | COC([O])(CC(F)(F)F)c1ccc(N)cc1 + hydrogen atom, [H] | 108.2 |
| C-H | COC(O)(CC(F)(F)F)c1[c]cc(N)cc1 + hydrogen atom, [H] | 112.7 |
| C-H | COC(O)(CC(F)(F)F)c1c[c]c(N)cc1 + hydrogen atom, [H] | 113.3 |
| C-F | COC(O)(C[C](F)F)c1ccc(N)cc1 + fluorine atom, [F] | 126.2 |

COC(O)(CC(F)F)OC(F)(F)F:

| bond | radicals formed | bond dissociation enthalpy (kcal/mol) |
| --- | --- | --- |
| C-C | CO[C](O)OC(F)(F)F + [CH2]C(F)F | 91.8 |
| C-O | methyl radical, [CH3] + [O]C(O)(CC(F)F)OC(F)(F)F | 91.8 |
| C-O | methoxy radical, C[O] + O[C](CC(F)F)OC(F)(F)F | 93.1 |
| C-C | [CH2]C(O)(OC)OC(F)(F)F + F[CH]F | 97.3 |
| C-O | CO[C](O)CC(F)F + [O]C(F)(F)F | 100.4 |
| C-H | [CH2]OC(O)(CC(F)F)OC(F)(F)F + hydrogen atom, [H] | 100.4 |
| C-O | CO[C](CC(F)F)OC(F)(F)F + hydroxyl radical, [OH] | 102.2 |
| C-H | COC(O)(C[C](F)F)OC(F)(F)F + hydrogen atom, [H] | 102.9 |
| C-O | COC([O])(O)CC(F)F + F[C](F)F | 104.9 |
| C-H | COC(O)([CH]C(F)F)OC(F)(F)F + hydrogen atom, [H] | 105.2 |
| O-H | COC([O])(CC(F)F)OC(F)(F)F + hydrogen atom, [H] | 113.5 |
| C-F | COC(O)(C[CH]F)OC(F)(F)F + fluorine atom, [F] | 120.8 |
| C-F | COC(O)(CC(F)F)O[C](F)F + fluorine atom, [F] | 126.9 |